Bond strengths of C=CCc1ccc(-c2ccccc2)[nH]1, calculated (gas phase, 298.15 K, machine-learned potential, ±2 kJ/mol)

{"bond": "C-C", "radicals_formed": "[CH]=C (vinyl radical) + [CH2]c1ccc(-c2ccccc2)[nH]1", "bond_dissociation_enthalpy_kj_per_mol": 355.6}
{"bond": "C-C", "radicals_formed": "[CH2]C=C (allyl radical) + [c]1ccc(-c2ccccc2)[nH]1", "bond_dissociation_enthalpy_kj_per_mol": 405.4}
{"bond": "C-C", "radicals_formed": "C=CCc1cc[c][nH]1 + [c]1ccccc1 (phenyl radical)", "bond_dissociation_enthalpy_kj_per_mol": 529.4}
{"bond": "C-H", "radicals_formed": "[CH]=CCc1ccc(-c2ccccc2)[nH]1 + [H] (hydrogen atom)", "bond_dissociation_enthalpy_kj_per_mol": 465.8}
{"bond": "C-H", "radicals_formed": "C=[C]Cc1ccc(-c2ccccc2)[nH]1 + [H] (hydrogen atom)", "bond_dissociation_enthalpy_kj_per_mol": 454.2}
{"bond": "C-H", "radicals_formed": "C=C[CH]c1ccc(-c2ccccc2)[nH]1 + [H] (hydrogen atom)", "bond_dissociation_enthalpy_kj_per_mol": 323.6}
{"bond": "C-H", "radicals_formed": "C=CCc1[c]cc(-c2ccccc2)[nH]1 + [H] (hydrogen atom)", "bond_dissociation_enthalpy_kj_per_mol": 499.3}
{"bond": "C-H", "radicals_formed": "C=CCc1c[c]c(-c2ccccc2)[nH]1 + [H] (hydrogen atom)", "bond_dissociation_enthalpy_kj_per_mol": 497.4}
{"bond": "C-H", "radicals_formed": "C=CCc1ccc(-c2[c]cccc2)[nH]1 + [H] (hydrogen atom)", "bond_dissociation_enthalpy_kj_per_mol": 466.5}
{"bond": "C-H", "radicals_formed": "C=CCc1ccc(-c2c[c]ccc2)[nH]1 + [H] (hydrogen atom)", "bond_dissociation_enthalpy_kj_per_mol": 470.6}
{"bond": "C-H", "radicals_formed": "C=CCc1ccc(-c2cc[c]cc2)[nH]1 + [H] (hydrogen atom)", "bond_dissociation_enthalpy_kj_per_mol": 473.0}
{"bond": "N-H", "radicals_formed": "C=CCC1=CC=C(c2ccccc2)[N]1 + [H] (hydrogen atom)", "bond_dissociation_enthalpy_kj_per_mol": 361.4}